Calculated reaction enthalpies from bond strengths (isolated molecules, 298.15 K, bond dissociation enthalpies in kcal/mol, ±0.6 kcal/mol)

CN(CN)C(=O)Cc1ccccc1 + hydrogen, [H][H] -> NCNC(=O)Cc1ccccc1 + methane, C; broken N-C in CN(CN)C(=O)Cc1ccccc1 90.2, H-H in hydrogen, [H][H] 104.1; formed N-H in NCNC(=O)Cc1ccccc1 109.2, C-H in methane, C 104.7; ΔH 194.3 - 213.9 = -19.6 kcal/mol

O=C(O)C1CN(CO)CCO1 + chloromethane, CCl -> ethanol, CCO + O=C(O)C1CN(Cl)CCO1; broken C-N in O=C(O)C1CN(CO)CCO1 83.3, C-Cl in chloromethane, CCl 83.6; formed C-C in ethanol, CCO 87.0, N-Cl in O=C(O)C1CN(Cl)CCO1 58.4; ΔH 166.9 - 145.4 = 21.5 kcal/mol